Calculated reaction thermochemistry (gas phase, 298.15 K, machine-learned potential, ±3 kJ/mol):

reaction                                               type                             ΔH (kJ/mol)  ΔG (kJ/mol)
CC(=O)OCC(C)P(C)(C)=O + C ⇌ CC(C)P(C)(C)=O + COC(C)=O  exchange of groups with methane  24.3         7.7
CC(=O)OCC(C)S + O ⇌ CC(=O)O + CC(S)CO                  hydrolysis of the C(=O)-O bond   10.5         6.5